**Computed heats of reaction (isolated molecules, 298.15 K, from a machine-learned potential, ±0.6 kcal/mol)**

| reaction | type | ΔH (kcal/mol) | ΔG (kcal/mol) | log10 K |
| --- | --- | --- | --- | --- |
| C=CC(C)SC#N + [H][H] (hydrogen) → CCC(C)SC#N | hydrogenation of the C=C bond | -31.5 | -22.9 | 16.8 |
| C=CC(C)SC#N + O (water) → CC(CCO)SC#N | addition of water to the C=C bond | -9.8 | 1.3 | -1.0 |
| C=CC(C)SC#N + OO (hydrogen peroxide) → C=CC(C)S(=O)C#N + O (water) | oxidation of the sulfur atom with hydrogen peroxide | -42.1 | -41.2 | 30.2 |
| C=CC(C)SC#N + C (methane) → C=CC (propene) + CCSC#N | exchange of groups with methane | 3.9 | 1.6 | -1.1 |
| C=CC(C=C)SC#N + BrBr (bromine) → C=CC(SC#N)C(Br)CBr | addition of bromine to the C=C bond | -27.3 | -15.3 | 11.2 |
| C=CC(C=C)SC#N + OO (hydrogen peroxide) → C=CC(C=C)S(=O)C#N + O (water) | oxidation of the sulfur atom with hydrogen peroxide | -42.1 | -41.2 | 30.2 |
| C=CC(C=C)SC#N + ClCl (chlorine) → C=CC(Cl)(C=C)SC#N + Cl (hydrogen chloride) | chlorination of a saturated carbon | -26.0 | -25.0 | 18.3 |
| C=CC(C=C)SC#N + Cl (hydrogen chloride) → C=CC(CCCl)SC#N | addition of hydrogen chloride to the C=C bond | -16.4 | -5.4 | 4.0 |